Relaxed molecules: calculated positions (Å); atoms in no particular order

Positions:
H1 0.984 -1.258 0.784
H2 -0.465 -0.628 1.537
O3 -2.521 -1.931 -1.149
H4 1.038 0.522 -1.581
C5 -0.877 -0.224 -1.189
C6 0.173 0.766 -0.961
O7 1.140 1.876 0.887
C8 0.670 0.839 0.489
H9 1.119 -0.253 2.255
H10 -0.162 1.759 -1.250
C11 0.580 -0.403 1.326
N12 -1.678 -1.064 -1.148

Bonds of each atom but hydrogen, with their lengths:
O3: N12 1.209
C5: C6 1.461, N12 1.161
C6: H4 1.092, C5 1.461, C8 1.535, H10 1.087
O7: C8 1.206
C8: C6 1.535, O7 1.206, C11 1.500
C11: H1 1.090, H2 1.090, C8 1.500, H9 1.084
N12: O3 1.209, C5 1.161

Double bond: O7=C8
Triple bond: C5#N12

SMILES: CC(=O)CC#[N+][O-]

Atoms in the order of the SMILES: C11, C8, O7, C6, C5, N12, O3

Positions:
H1 0.575 2.727 -2.600
C2 0.921 -2.028 2.594
H3 0.321 0.862 1.391
C4 -0.530 -0.549 -0.577
F5 -0.002 -2.884 2.158
H6 0.474 -0.970 -0.666
C7 -0.524 0.852 -1.157
O8 -0.762 1.862 -0.550
H9 -0.615 -0.042 2.626
O10 1.060 -0.951 1.802
O11 -0.996 -0.581 0.747
F12 2.084 -2.656 2.635
C13 -0.142 2.083 -3.100
H14 -1.121 2.554 -3.081
C15 -0.091 -0.101 1.678
H16 -1.201 -1.166 -1.170
F17 0.580 -1.695 3.843
O18 -0.197 0.804 -2.453
H19 0.166 1.880 -4.119

Bonds of each atom but hydrogen, with their lengths:
C2: F5 1.332, O10 1.344, F12 1.322, F17 1.337
C4: H6 1.092, C7 1.516, O11 1.404, H16 1.087
F5: C2 1.332
C7: C4 1.516, O8 1.202, O18 1.337
O8: C7 1.202
O10: C2 1.344, C15 1.436
O11: C4 1.404, C15 1.384
F12: C2 1.322
C13: H1 1.086, H14 1.087, O18 1.434, H19 1.084
C15: H3 1.086, H9 1.085, O10 1.436, O11 1.384
F17: C2 1.337
O18: C7 1.337, C13 1.434

Double bond: C7=O8

SMILES: COC(=O)COCOC(F)(F)F

Atoms in the order of the SMILES: C13, O18, C7, O8, C4, O11, C15, O10, C2, F12, F5, F17

Positions:
H1 1.209 -0.636 1.935
C2 1.452 -0.150 -0.116
C3 -0.569 0.321 1.279
H4 -0.999 -1.798 -2.612
C5 0.930 0.179 1.258
H6 -1.010 0.584 2.231
C7 -1.415 -1.527 -1.645
Cl8 -3.186 -1.423 -1.868
C9 -0.826 -0.208 -1.150
H10 1.123 -0.542 -2.137
H11 -1.231 -2.326 -0.932
C12 0.670 -0.315 -1.179
C13 2.095 2.402 2.185
H14 2.527 -0.233 -0.214
H15 -2.415 0.272 0.303
C16 -1.343 0.154 0.208
H17 -1.140 0.562 -1.864
C18 1.573 1.396 1.774
H19 2.553 3.288 2.546

Bonds of each atom but hydrogen, with their lengths:
C2: C5 1.506, C12 1.330, H14 1.083
C3: C5 1.506, H6 1.082, C16 1.332
C5: H1 1.096, C2 1.506, C3 1.506, C18 1.470
C7: H4 1.087, Cl8 1.788, C9 1.527, H11 1.087
Cl8: C7 1.788
C9: C7 1.527, C12 1.500, C16 1.497, H17 1.096
C12: C2 1.330, C9 1.500, H10 1.084
C13: C18 1.206, H19 1.061
C16: C3 1.332, C9 1.497, H15 1.083
C18: C5 1.470, C13 1.206

Double bonds: C2=C12, C3=C16
Triple bond: C13#C18

SMILES: C#C[C@@H]1C=C[C@@H](CCl)C=C1

Atoms in the order of the SMILES: C13, C18, C5, C2, C12, C9, C7, Cl8, C16, C3

Positions:
H1 1.305 -0.568 -0.120
F2 -0.129 -0.833 -1.484
C3 0.293 -0.234 -0.320
H4 -0.584 1.443 -0.479
H5 -0.327 -0.108 1.923
O6 0.324 1.123 -0.457
S7 -0.881 -0.824 0.938

Bonds of each atom but hydrogen, with their lengths:
F2: C3 1.375
C3: H1 1.084, F2 1.375, O6 1.364, S7 1.819
O6: C3 1.364, H4 0.963
S7: C3 1.819, H5 1.338

SMILES: O[C@H](F)S

Atoms in the order of the SMILES: O6, C3, F2, S7